Electron affinities of radicals (calculated, gas phase, 298.15 K, from a machine-learned potential, ±0.6 kcal/mol)

{"radical": "[CH2]C(=O)CO[N+](=O)[O-]", "anion": "[CH2-]C(=O)CO[N+](=O)[O-]", "electron_affinity_kcal_per_mol": 56.0}
{"radical": "[C]#CC1=CCCC1", "anion": "[C-]#CC1=CCCC1", "electron_affinity_kcal_per_mol": 68.4}
{"radical": "[O]P(=O)(O)OCC(O)[N+](=O)[O-]", "anion": "O=[N+]([O-])C(O)COP(=O)([O-])O", "electron_affinity_kcal_per_mol": 119.7}
{"radical": "[CH2]S(=O)(=O)C(N)C(=O)NCC(F)(F)F", "anion": "[CH2-]S(=O)(=O)C(N)C(=O)NCC(F)(F)F", "electron_affinity_kcal_per_mol": 67.9}
{"radical": "CS(=O)(=O)[C](N)C(=O)NCC(F)(F)F", "anion": "CS(=O)(=O)[C-](N)C(=O)NCC(F)(F)F", "electron_affinity_kcal_per_mol": 52.9}
{"radical": "CS(=O)(=O)C(N)C(=O)[N]CC(F)(F)F", "anion": "CS(=O)(=O)C(N)C(=O)[N-]CC(F)(F)F", "electron_affinity_kcal_per_mol": 92.0}
{"radical": "COc1cccc(C(=O)[N]CC(=O)O)c1", "anion": "COc1cccc(C(=O)[N-]CC(=O)O)c1", "electron_affinity_kcal_per_mol": 89.5}
{"radical": "COc1cccc(C(=O)N[CH]C(=O)O)c1", "anion": "COc1cccc(C(=O)N[CH-]C(=O)O)c1", "electron_affinity_kcal_per_mol": 44.1}
{"radical": "COc1cccc(C(=O)NCC([O])=O)c1", "anion": "COc1cccc(C(=O)NCC(=O)[O-])c1", "electron_affinity_kcal_per_mol": 95.5}